Isomers of C6H14BNO2S (computed, isolated molecules, 298.15 K, from a machine-learned potential, ±2 kJ/mol)

isomer: enthalpy above the lowest of these (kJ/mol)
N[C@@H]1SCCCC[C@H]1B(O)O: 0.0
CS[C@@]1(B(O)O)CCCNC1: 11.1